Molecules in contact (computed, isolated molecules, best geometry found, against the relaxed molecules far apart, from a machine-learned potential, ±0.1 kcal/mol)

pair,energy gained on contact (kcal/mol),closest contact
propionic acid (CCC(=O)O) with acetylene (C#C),4.7,H···C 2.29 Å